## Enthalpies of homolysis of C=Cc1cc2cccc(O)c2[nH]1 (calculated, gas phase, 298.15 K, machine-learned potential, ±0.02 eV)

bond,radicals formed,enthalpy of homolysis (eV)
C-C,[CH]=C + Oc1cccc2c[c][nH]c12,5.419
C-O,C=Cc1cc2ccc[c]c2[nH]1 + [OH],4.859
C-H,[CH]=Cc1cc2cccc(O)c2[nH]1 + [H],4.816
C-H,C=[C]c1cc2cccc(O)c2[nH]1 + [H],4.506
C-H,C=Cc1[c]c2cccc(O)c2[nH]1 + [H],5.205
C-H,C=Cc1cc2[c]ccc(O)c2[nH]1 + [H],4.946
C-H,C=Cc1cc2c[c]cc(O)c2[nH]1 + [H],4.902
C-H,C=Cc1cc2cc[c]c(O)c2[nH]1 + [H],4.934
O-H,C=Cc1cc2cccc([O])c2[nH]1 + [H],3.473
N-H,C=CC1=Cc2cccc(O)c2[N]1 + [H],3.795